Bond dissociation enthalpy by substituent, calculated (gas phase, 298.15 K, from a machine-learned potential, ±0.02 eV):

substituent: molecule | product | bond dissociation enthalpy (eV)
2-oxopropyl: CC(=O)CCNC(=O)C(C)N | CC(=O)CCN[C]=O + C[CH]N | 3.524
aminomethyl: CC(N)C(=O)NCCN | C[CH]N + NCCN[C]=O | 3.544
H: CNC(=O)C(C)N | CN[C]=O + C[CH]N | 3.584
methyl: CCNC(=O)C(C)N | CCN[C]=O + C[CH]N | 3.585
acetoxy: CC(=O)OCNC(=O)C(C)N | CC(=O)OCN[C]=O + C[CH]N | 3.586
methoxy: COCNC(=O)C(C)N | COCN[C]=O + C[CH]N | 3.586
vinyl: C=CCNC(=O)C(C)N | C=CCN[C]=O + C[CH]N | 3.586
acetyl: CC(=O)CNC(=O)C(C)N | CC(=O)CN[C]=O + C[CH]N | 3.587
amino: CC(N)C(=O)NCN | C[CH]N + NCN[C]=O | 3.588
tert-butyl: CC(N)C(=O)NCC(C)(C)C | C[CH]N + CC(C)(C)CN[C]=O | 3.595
ethynyl: C#CCNC(=O)C(C)N | C#CCN[C]=O + C[CH]N | 3.603
phenyl: CC(N)C(=O)NCc1ccccc1 | C[CH]N + O=[C]NCc1ccccc1 | 3.606
benzyl: CC(N)C(=O)NCCc1ccccc1 | C[CH]N + O=[C]NCCc1ccccc1 | 3.611
acetamido: CC(=O)NCNC(=O)C(C)N | CC(=O)NCN[C]=O + C[CH]N | 3.616
fluoro: CC(N)C(=O)NCF | C[CH]N + O=[C]NCF | 3.627
hydroxymethyl: CC(N)C(=O)NCCO | C[CH]N + O=[C]NCCO | 3.651
carbamoyl: CC(N)C(=O)NCC(N)=O | C[CH]N + NC(=O)CN[C]=O | 3.665
trifluoromethyl: CC(N)C(=O)NCC(F)(F)F | C[CH]N + O=[C]NCC(F)(F)F | 3.667
bromo: CC(N)C(=O)NCBr | C[CH]N + O=[C]NCBr | 3.677
cyano: CC(N)C(=O)NCC#N | C[CH]N + N#CCN[C]=O | 3.681

fluoro: CC(=O)C(O)C(=O)OCF | CC(=O)C(O)[C]=O + [O]CF | 4.045
acetoxy: CC(=O)OCOC(=O)C(O)C(C)=O | CC(=O)OC[O] + CC(=O)C(O)[C]=O | 4.140
bromo: CC(=O)C(O)C(=O)OCBr | CC(=O)C(O)[C]=O + [O]CBr | 4.146
methoxy: COCOC(=O)C(O)C(C)=O | COC[O] + CC(=O)C(O)[C]=O | 4.181
nitro: CC(=O)C(O)C(=O)OC[N+](=O)[O-] | CC(=O)C(O)[C]=O + [O]C[N+](=O)[O-] | 4.274
amino: CC(=O)C(O)C(=O)OCN | CC(=O)C(O)[C]=O + NC[O] | 4.282
tert-butyl: CC(=O)C(O)C(=O)OCC(C)(C)C | CC(=O)C(O)[C]=O + CC(C)(C)C[O] | 4.300
cyano: CC(=O)C(O)C(=O)OCC#N | CC(=O)C(O)[C]=O + N#CC[O] | 4.304
cyclopropyl: CC(=O)C(O)C(=O)OCC1CC1 | CC(=O)C(O)[C]=O + [O]CC1CC1 | 4.306
isopropyl: CC(=O)C(O)C(=O)OCC(C)C | CC(=O)C(O)[C]=O + CC(C)C[O] | 4.308
vinyl: C=CCOC(=O)C(O)C(C)=O | C=CC[O] + CC(=O)C(O)[C]=O | 4.309
methyl: CCOC(=O)C(O)C(C)=O | CC[O] + CC(=O)C(O)[C]=O | 4.313
dimethylamino: CC(=O)C(O)C(=O)OCN(C)C | CC(=O)C(O)[C]=O + CN(C)C[O] | 4.317
ethyl: CCCOC(=O)C(O)C(C)=O | CCC[O] + CC(=O)C(O)[C]=O | 4.319
acetyl: CC(=O)COC(=O)C(O)C(C)=O | CC(=O)C[O] + CC(=O)C(O)[C]=O | 4.330
aminomethyl: CC(=O)C(O)C(=O)OCCN | CC(=O)C(O)[C]=O + NCC[O] | 4.338
phenyl: CC(=O)C(O)C(=O)OCc1ccccc1 | CC(=O)C(O)[C]=O + [O]Cc1ccccc1 | 4.347
methylsulfonyl: CC(=O)C(O)C(=O)OCS(C)(=O)=O | CC(=O)C(O)[C]=O + CS(=O)(=O)C[O] | 4.358
hydroxymethyl: CC(=O)C(O)C(=O)OCCO | CC(=O)C(O)[C]=O + [O]CCO | 4.366
carboxy: CC(=O)C(O)C(=O)OCC(=O)O | CC(=O)C(O)[C]=O + [O]CC(=O)O | 4.397

2-thienyl: N=C(N)Cc1cccs1 | N=C(N)[CH]c1cccs1 + [H] | 3.570
hydroxy: N=C(N)CO | N=C(N)[CH]O + [H] | 3.659
4-nitrophenyl: N=C(N)Cc1ccc([N+](=O)[O-])cc1 | N=C(N)[CH]c1ccc([N+](=O)[O-])cc1 + [H] | 3.721
4-aminophenyl: N=C(N)Cc1ccc(N)cc1 | N=C(N)[CH]c1ccc(N)cc1 + [H] | 3.726
formyl: N=C(N)CC=O | N=C(N)[CH]C=O + [H] | 3.734
phenyl: N=C(N)Cc1ccccc1 | N=C(N)[CH]c1ccccc1 + [H] | 3.752
4-(trifluoromethyl)phenyl: N=C(N)Cc1ccc(C(F)(F)F)cc1 | N=C(N)[CH]c1ccc(C(F)(F)F)cc1 + [H] | 3.784
cyano: N#CCC(=N)N | N#C[CH]C(=N)N + [H] | 3.809
dimethylphosphino: CP(C)CC(=N)N | CP(C)[CH]C(=N)N + [H] | 3.949
oxiranyl: N=C(N)CC1CO1 | N=C(N)[CH]C1CO1 + [H] | 3.977
methyl: CCC(=N)N | C[CH]C(=N)N + [H] | 3.980
nitro: N=C(N)C[N+](=O)[O-] | N=C(N)[CH][N+](=O)[O-] + [H] | 4.000
propargyl: C#CCCC(=N)N | C#CC[CH]C(=N)N + [H] | 4.036
silyl: N=C(N)C[SiH3] | N=C(N)[CH][SiH3] + [H] | 4.037
fluoromethyl: N=C(N)CCF | N=C(N)[CH]CF + [H] | 4.066
methoxymethyl: COCCC(=N)N | COC[CH]C(=N)N + [H] | 4.070
2-oxopropyl: CC(=O)CCC(=N)N | CC(=O)C[CH]C(=N)N + [H] | 4.110
H: CC(=N)N | [CH2]C(=N)N + [H] | 4.144
methylsulfinyl: CS(=O)CC(=N)N | CS(=O)[CH]C(=N)N + [H] | 4.150
trifluoromethyl: N=C(N)CC(F)(F)F | N=C(N)[CH]C(F)(F)F + [H] | 4.190